Heats of reaction (calculated, gas phase, 298.15 K, from a machine-learned potential, ±3 kJ/mol)

reaction: ΔH (kJ/mol); Gibbs energy of reaction (kJ/mol)
COC(=O)OCS(C)=O + water, O → methanol, CO + CS(=O)COC(=O)O: 21; 17
COC(=O)OCS(C)=O + chlorine, ClCl → COC(=O)OC(Cl)S(C)=O + hydrogen chloride, Cl: -118; -114
NCc1nccc(N)n1 + chlorine, ClCl → NCc1ncc(Cl)c(N)n1 + hydrogen chloride, Cl: -121; -119
NCc1nccc(N)n1 + chlorine, ClCl → NCc1nc(N)cc(Cl)n1 + hydrogen chloride, Cl: -131; -128
C=COC(C)C=C + water, O → C=COC(C)C(C)O: -60; -12
C=COC(C)C=C + 1,3-butadiene, C=CC=C → C=CC(C)OC1CC=CCC1: -159; -99